# Isomers, computed (gas phase, 298.15 K)

## C8H6F3NO3 (±1 kJ/mol)

| isomer | enthalpy above the lowest of these (kJ/mol) |
| --- | --- |
| CC#C[C@H]1C(=O)NC(=O)[C@@H]1OC(F)(F)F | 0 |
| CC#C[C@H]1C(=O)NC(=O)[C@H]1OC(F)(F)F | 4 |

## C6H11NO3 (±0.8 kJ/mol)

| isomer | enthalpy above the lowest of these (kJ/mol) |
| --- | --- |
| N[C@](O)(C[C@@H]1CO1)[C@H]1CO1 | 0 |
| N[C@](O)(C[C@H]1CO1)[C@@H]1CO1 | 4 |
| N[C@](O)(C[C@@H]1CO1)[C@@H]1CO1 | 5 |
| N[C@](O)(C[C@H]1CO1)[C@H]1CO1 | 7 |

## C9H16O2 (±0.9 kJ/mol)

| isomer | enthalpy above the lowest of these (kJ/mol) |
| --- | --- |
| CC(C)C/C=C/C(=O)CCO | 0 |
| CC(C)C/C=C\C(=O)CCO | 9 |

## C10H16BrF3N3OPS2 (±1.3 kJ/mol)

| isomer | enthalpy above the lowest of these (kJ/mol) |
| --- | --- |
| C=CNN(CC(=O)N[C@]1(P(C)C)S[C@@]1(Br)SC)C(F)(F)F | 0 |
| C=CNN(CC(=O)N[C@]1(P(C)C)S[C@]1(Br)SC)C(F)(F)F | 7 |

## C8H12O2 (±0.8 kJ/mol)

| isomer | enthalpy above the lowest of these (kJ/mol) |
| --- | --- |
| C=CO[C@H](C=O)/C=C/CC | 0 |
| C=CO[C@H](C=O)/C=C\CC | 4 |

## C6H12O2S (±0.8 kJ/mol)

| isomer | enthalpy above the lowest of these (kJ/mol) |
| --- | --- |
| CO[C@H]1CCC[C@@H](S)O1 | 0 |
| CO[C@H]1CCC[C@H](S)O1 | 2 |

## C5H12O3Si (±1.7 kJ/mol)

| isomer | enthalpy above the lowest of these (kJ/mol) |
| --- | --- |
| CC(=O)O[SiH2]CCCO | 0 |
| CC(=O)CO[SiH2]CCO | 83 |
| O=C(O)CC[SiH2]CCO | 91 |
| COC[SiH2]CCC(=O)O | 158 |
| COC[SiH2]COC(C)=O | 204 |

## C8H10O2 (±0.8 kJ/mol)

| isomer | enthalpy above the lowest of these (kJ/mol) |
| --- | --- |
| C#CC[C@H]1CC[C@@H]1C(=O)O | 0 |
| C#CC[C@H]1CC[C@H]1C(=O)O | 6 |